## Conformers (calculated, gas phase, atoms numbered as in the SMILES, hydrogens last, machine-learned potential, ±0.4 kJ/mol)

### CC[C@@H]1CC[C@H](NCc2cccnc2)C[C@@H]1CN

| conformer | shape | energy above the lowest (kJ/mol) |
| --- | --- | --- |
| 1 | C1-C2-C3-C4 -56°; C5-C6-N7-C8 164°; C6-N7-C8-C9 -173°; N7-C8-C9-C10 107°; C15-C16-C17-N18 -179°; C2 on C3 axial; N7 on C6 equatorial; C17 on C16 equatorial | 0.0 |
| 2 | C1-C2-C3-C4 -57°; C5-C6-N7-C8 64°; C6-N7-C8-C9 68°; N7-C8-C9-C10 -125°; C15-C16-C17-N18 -48°; C2 on C3 axial; N7 on C6 equatorial; C17 on C16 equatorial | 9.0 |
| 3 | C1-C2-C3-C4 -140°; C5-C6-N7-C8 70°; C6-N7-C8-C9 72°; N7-C8-C9-C10 -136°; C15-C16-C17-N18 -51°; C2 on C3 axial; N7 on C6 equatorial; C17 on C16 equatorial | 12.6 |
| 4 | C1-C2-C3-C4 66°; C5-C6-N7-C8 168°; C6-N7-C8-C9 -59°; N7-C8-C9-C10 97°; C15-C16-C17-N18 175°; C2 on C3 axial; N7 on C6 equatorial; C17 on C16 equatorial | 14.6 |
| 5 | C1-C2-C3-C4 66°; C5-C6-N7-C8 61°; C6-N7-C8-C9 68°; N7-C8-C9-C10 49°; C15-C16-C17-N18 171°; C2 on C3 axial; N7 on C6 equatorial; C17 on C16 equatorial | 14.6 |

### CCc1ccc2cc(C(=O)OC)oc2c1

| conformer | shape | energy above the lowest (kJ/mol) |
| --- | --- | --- |
| 1 | C1-C2-C3-C4 -80°; C7-C8-C9-O10 -1°; C8-C9-O11-C12 180° | 0.0 |
| 2 | C1-C2-C3-C4 89°; C7-C8-C9-O10 0°; C8-C9-O11-C12 180° | 0.1 |
| 3 | C1-C2-C3-C4 80°; C7-C8-C9-O10 -179°; C8-C9-O11-C12 -179° | 0.6 |
| 4 | C1-C2-C3-C4 -167°; C7-C8-C9-O10 0°; C8-C9-O11-C12 180° | 2.6 |

### Nc1ccc([C@@H](C=O)COC(F)(F)F)cc1

| conformer | shape | energy above the lowest (kJ/mol) |
| --- | --- | --- |
| 1 | H17-N1-C2-C3 -157°; C4-C5-C6-C7 -53°; C5-C6-C7-O8 118°; C5-C6-C9-O10 65°; C6-C9-O10-C11 -172° | 0.0 |
| 2 | H17-N1-C2-C3 157°; C4-C5-C6-C7 -55°; C5-C6-C7-O8 101°; C5-C6-C9-O10 169°; C6-C9-O10-C11 173° | 0.3 |
| 3 | H17-N1-C2-C3 26°; C4-C5-C6-C7 126°; C5-C6-C7-O8 102°; C5-C6-C9-O10 169°; C6-C9-O10-C11 173° | 0.3 |
| 4 | H17-N1-C2-C3 26°; C4-C5-C6-C7 128°; C5-C6-C7-O8 119°; C5-C6-C9-O10 58°; C6-C9-O10-C11 95° | 2.9 |
| 5 | H17-N1-C2-C3 157°; C4-C5-C6-C7 -51°; C5-C6-C7-O8 119°; C5-C6-C9-O10 60°; C6-C9-O10-C11 101° | 3.3 |

### CC(=O)OC/C=C/CC#N

| conformer | shape | energy above the lowest (kJ/mol) |
| --- | --- | --- |
| 1 | C1-C2-O4-C5 -176°; C2-O4-C5-C6 83°; O4-C5-C6-C7 -113°; C6-C7-C8-C9 0° | 0.0 |
| 2 | C1-C2-O4-C5 -180°; C2-O4-C5-C6 180°; O4-C5-C6-C7 0°; C6-C7-C8-C9 0° | 1.2 |

### C=C[C@@H](Cc1ccccc1)N=C=O

| conformer | shape | energy above the lowest (kJ/mol) |
| --- | --- | --- |
| 1 | C1-C2-C3-C4 -119°; C2-C3-C4-C5 -175°; C3-C4-C5-C6 79°; C2-C3-N11-C12 164° | 0.0 |
| 2 | C1-C2-C3-C4 115°; C2-C3-C4-C5 60°; C3-C4-C5-C6 88°; C2-C3-N11-C12 -42° | 2.3 |
| 3 | C1-C2-C3-C4 110°; C2-C3-C4-C5 -178°; C3-C4-C5-C6 80°; C2-C3-N11-C12 161° | 2.7 |
| 4 | C1-C2-C3-C4 -121°; C2-C3-C4-C5 -62°; C3-C4-C5-C6 -76°; C2-C3-N11-C12 -73° | 3.1 |
| 5 | C1-C2-C3-C4 112°; C2-C3-C4-C5 -66°; C3-C4-C5-C6 98°; C2-C3-N11-C12 -54° | 5.3 |

### COc1cncc(C(=O)Nc2ccc3nccc(C(N)=O)c3c2)c1

| conformer | shape | energy above the lowest (kJ/mol) |
| --- | --- | --- |
| 1 | C1-O2-C3-C4 -179°; C6-C7-C8-O9 156°; C7-C8-N10-C11 178°; C8-N10-C11-C12 -11°; C17-C18-C19-N20 -37° | 0.0 |
| 2 | C1-O2-C3-C4 180°; C6-C7-C8-O9 156°; C7-C8-N10-C11 176°; C8-N10-C11-C12 -166°; C17-C18-C19-N20 138° | 0.3 |
| 3 | C1-O2-C3-C4 -1°; C6-C7-C8-O9 155°; C7-C8-N10-C11 -177°; C8-N10-C11-C12 151°; C17-C18-C19-N20 -142° | 2.8 |
| 4 | C1-O2-C3-C4 2°; C6-C7-C8-O9 -25°; C7-C8-N10-C11 -177°; C8-N10-C11-C12 155°; C17-C18-C19-N20 -142° | 5.2 |
| 5 | C1-O2-C3-C4 179°; C6-C7-C8-O9 -28°; C7-C8-N10-C11 179°; C8-N10-C11-C12 -11°; C17-C18-C19-N20 38° | 5.9 |